## Conformers (computed, isolated molecules, atoms numbered as in the SMILES, hydrogens last, ±0.1 kcal/mol)

### COC[C@H](C)[C@@](C(N)=O)(C(=O)Nc1nccnn1)C(C)(C)O

conformer: shape, ΔE (kcal/mol)
1: C1-O2-C3-C4 175°; O2-C3-C4-C5 -158°; C3-C4-C6-C7 65°; C4-C6-C7-N8 -90°; C6-C7-N8-H32 -178°; hydrogen bond N8-H···O22 1.81 Å; hydrogen bond N12-H···O9 1.84 Å; hydrogen bond O22-H···O2 1.75 Å, 0.00
2: C1-O2-C3-C4 -177°; O2-C3-C4-C5 58°; C3-C4-C6-C7 74°; C4-C6-C7-N8 -15°; C6-C7-N8-H32 -173°; hydrogen bond N8-H···O2 1.77 Å; hydrogen bond N12-H···O9 1.83 Å; hydrogen bond O22-H···O9 2.00 Å, 2.90
3: C1-O2-C3-C4 -179°; O2-C3-C4-C5 -64°; C3-C4-C6-C7 177°; C4-C6-C7-N8 63°; C6-C7-N8-H32 6°; hydrogen bond N12-H···O22 1.84 Å; hydrogen bond O22-H···O9 1.90 Å, 3.27
4: C1-O2-C3-C4 -175°; O2-C3-C4-C5 59°; C3-C4-C6-C7 -176°; C4-C6-C7-N8 66°; C6-C7-N8-H32 176°; hydrogen bond N8-H···O11 1.86 Å; hydrogen bond N12-H···O22 1.73 Å; hydrogen bond O22-H···O2 1.78 Å, 3.43
5: C1-O2-C3-C4 177°; O2-C3-C4-C5 -102°; C3-C4-C6-C7 -65°; C4-C6-C7-N8 -4°; C6-C7-N8-H32 14°; hydrogen bond N8-H···O2 1.97 Å; hydrogen bond N12-H···O9 1.95 Å; hydrogen bond O22-H···O9 1.82 Å, 5.25

### NCc1cc(S(N)(=O)=O)ccc1S(N)(=O)=O

1: H17-N1-C2-C3 174°; N1-C2-C3-C4 108°; C4-C5-S6-N7 91°; C5-S6-N7-H22 115°; C11-C12-S13-N14 -108°; hydrogen bond N14-H···N1 2.02 Å, 0.00
2: H17-N1-C2-C3 171°; N1-C2-C3-C4 110°; C4-C5-S6-N7 -91°; C5-S6-N7-H22 119°; C11-C12-S13-N14 -109°; hydrogen bond N14-H···N1 2.02 Å, 0.41
3: H17-N1-C2-C3 54°; N1-C2-C3-C4 -92°; C4-C5-S6-N7 86°; C5-S6-N7-H22 113°; C11-C12-S13-N14 -114°; hydrogen bond N1-H···O15 2.22 Å, 3.82
4: H17-N1-C2-C3 63°; N1-C2-C3-C4 92°; C4-C5-S6-N7 88°; C5-S6-N7-H22 114°; C11-C12-S13-N14 115°; hydrogen bond N1-H···O15 2.23 Å, 3.91
5: H17-N1-C2-C3 -65°; N1-C2-C3-C4 -90°; C4-C5-S6-N7 -83°; C5-S6-N7-H22 -113°; C11-C12-S13-N14 6°; hydrogen bond N1-H···O16 2.26 Å, 4.73

### C[Si](C)(C[N+](=O)[O-])N(C#N)C(=O)c1cc(Cl)sc1SC(O)(F)F

1: C1-Si2-C4-N5 -36°; Si2-C4-N5-O6 -59°; C1-Si2-N8-C9 18°; Si2-N8-C11-O12 2°; N8-C11-C13-C14 -45°; hydrogen bond O21-H···O12 1.75 Å, 0.00
2: C1-Si2-C4-N5 -40°; Si2-C4-N5-O6 68°; C1-Si2-N8-C9 -128°; Si2-N8-C11-O12 0°; N8-C11-C13-C14 42°; hydrogen bond O21-H···O7 1.79 Å, 1.17
3: C1-Si2-C4-N5 -22°; Si2-C4-N5-O6 -83°; C1-Si2-N8-C9 10°; Si2-N8-C11-O12 3°; N8-C11-C13-C14 -50°; hydrogen bond O21-H···O6 2.02 Å, 2.04
4: C1-Si2-C4-N5 -59°; Si2-C4-N5-O6 95°; C1-Si2-N8-C9 -131°; Si2-N8-C11-O12 9°; N8-C11-C13-C14 -135°, 5.12
5: C1-Si2-C4-N5 48°; Si2-C4-N5-O6 76°; C1-Si2-N8-C9 -3°; Si2-N8-C11-O12 -9°; N8-C11-C13-C14 52°, 6.94

### O=C(Nc1cnncn1)N1CCC[C@H](/C=N/O)CS1

1: O1-C2-N3-C4 0°; C2-N3-C4-C5 -1°; O1-C2-N10-C11 6°; C13-C14-C15-N16 -124°; C15-N16-O17-H31 180°, 0.00
2: O1-C2-N3-C4 0°; C2-N3-C4-C5 0°; O1-C2-N10-C11 -6°; C13-C14-C15-N16 -118°; C15-N16-O17-H31 -180°, 0.33
3: O1-C2-N3-C4 1°; C2-N3-C4-C5 0°; O1-C2-N10-C11 6°; C13-C14-C15-N16 113°; C15-N16-O17-H31 180°, 0.76
4: O1-C2-N3-C4 0°; C2-N3-C4-C5 0°; O1-C2-N10-C11 4°; C13-C14-C15-N16 -122°; C15-N16-O17-H31 179°, 1.19
5: O1-C2-N3-C4 -2°; C2-N3-C4-C5 0°; O1-C2-N10-C11 6°; C13-C14-C15-N16 118°; C15-N16-O17-H31 179°, 1.24